## Geometry and vibrations (computed, gas phase, Å, at the energy minimum)

### CC(=O)OCC[C@@H](N)Cl, C5H10ClNO2

Harmonic vibrations (cm^-1): 73, 86, 91, 140, 146, 206, 302, 343, 351, 388, 455, 468, 555, 599, 626, 650, 815, 866, 884, 917, 1014, 1024, 1071, 1081, 1101, 1186, 1229, 1270, 1289, 1303, 1332, 1400, 1416, 1428, 1450, 1466, 1481, 1487, 1511, 1693, 1785, 3045, 3065, 3089, 3114, 3133, 3145, 3145, 3183, 3491, 3608
Zero-point energy: 4.277 eV
Entropy at 298.15 K (vibrations below 60 cm^-1 counted as 60): 413.9 J/(mol K)
Rotational constants (GHz): 1.781, 1.114, 0.954

19
C5H10ClNO2
C -0.575 -2.812 -0.139
C -0.889 -1.351 -0.190
O -1.634 -0.775 0.565
O -0.213 -0.748 -1.181
C -0.339 0.678 -1.285
C 0.854 1.405 -0.695
C 0.999 1.390 0.818
N -0.196 1.693 1.495
Cl 1.755 -0.242 1.334
H -1.306 -3.319 0.480
H 0.415 -2.920 0.302
H -0.549 -3.236 -1.139
H -0.382 0.880 -2.352
H -1.274 0.994 -0.828
H 0.744 2.455 -0.977
H 1.771 1.032 -1.146
H 1.778 2.085 1.113
H -0.047 1.797 2.487
H -0.912 0.992 1.337

### OCC[C@@H]1OCC[C@H]1C#Cc1ccncn1, C12H14N2O2

Harmonic vibrations (cm^-1): 32, 43, 64, 72, 107, 126, 141, 164, 221, 237, 276, 315, 350, 376, 434, 466, 495, 530, 553, 561, 576, 606, 674, 689, 756, 790, 818, 844, 858, 920, 928, 963, 983, 1004, 1013, 1023, 1042, 1054, 1086, 1092, 1106, 1112, 1131, 1161, 1185, 1199, 1202, 1234, 1260, 1273, 1292, 1306, 1315, 1323, 1344, 1356, 1374, 1380, 1402, 1422, 1426, 1457, 1485, 1498, 1504, 1524, 1527, 1587, 1626, 2297, 3009, 3014, 3016, 3041, 3051, 3057, 3082, 3098, 3122, 3139, 3183, 3195, 3223, 3687
Zero-point energy: 6.727 eV
Entropy at 298.15 K (vibrations below 60 cm^-1 counted as 60): 506.1 J/(mol K)
Rotational constants (GHz): 1.120, 0.276, 0.232

30
C12H14N2O2
O 0.363 1.233 -1.983
C 1.472 1.499 -1.145
C 1.085 2.493 -0.061
C -0.044 2.015 0.821
O -0.337 3.003 1.795
C -1.227 2.377 2.704
C -0.704 0.942 2.887
C 0.244 0.760 1.677
C 0.051 -0.458 0.907
C -0.103 -1.377 0.138
C -0.211 -2.294 -0.951
C -0.511 -3.643 -0.783
C -0.577 -4.418 -1.930
N -0.370 -3.918 -3.151
C -0.090 -2.617 -3.199
N 0.004 -1.774 -2.173
H 0.290 0.278 -2.116
H 1.843 0.575 -0.695
H 2.288 1.924 -1.735
H 0.775 3.428 -0.529
H 1.957 2.709 0.562
H -0.933 1.819 0.211
H -1.235 2.959 3.621
H -2.236 2.364 2.281
H -0.160 0.825 3.820
H -1.513 0.215 2.870
H 1.282 0.808 2.012
H -0.680 -4.058 0.198
H -0.804 -5.474 -1.874
H 0.081 -2.194 -4.180